Enthalpies of isomers, computed (gas phase, 298.15 K):

**C12H17FO4 (±0.012 eV)**

isomer: enthalpy above the lowest of these (eV)
CCOC#C[C@@]12O[C@@H](CC)[C@@H](F)[C@@H]1OC[C@H]2O: 0.000
CCOC#C[C@@]12O[C@H](CC)[C@@H](F)[C@@H]1OC[C@H]2O: 0.012
CCOC#C[C@@]12O[C@H](CC)[C@@H](F)[C@@H]1OC[C@@H]2O: 0.055
CCOC#C[C@@]12O[C@@H](CC)[C@@H](F)[C@H]1OC[C@H]2O: 0.856

**C10H7ClF3NO2 (±0.012 eV)**

O=C(CC(F)(F)F)O/N=C/c1ccc(Cl)cc1: 0.000
O=C(CC(F)(F)F)O/N=C\c1ccc(Cl)cc1: 0.080

**C7H8BNO3S (±0.01 eV)**

O=C(Cc1cccs1)/N=C/B(O)O: 0.000
O=C(Cc1cccs1)/N=C\B(O)O: 0.067

**C15H27N (±0.011 eV)**

CC(C)[C@@H]1CC[C@H]1C[C@@H]1C[C@@]2(CN)CC[C@@H]12: 0.000
CC(C)[C@@H]1CC[C@H]1C[C@@H]1C[C@]2(CN)CC[C@H]12: 0.028

**C12H12N2O (±0.03 eV)**

CC(=O)Nc1ccc2ccc(C)cc2n1: 0.000
CC(=O)Nc1ccc(-c2ccccc2)[nH]1: 0.535
NC(=O)c1cc2cccc(C3CC3)c2[nH]1: 0.942
N#C[C@@H]1CC(=O)N(Cc2ccccc2)C1: 0.951
COc1ncccc1-c1ccc(N)cc1: 1.174
CCC[C@@](O)(C#N)c1ccc(C#N)cc1: 1.633
C/N=C(/Cc1ccncc1)c1ccco1: 2.451
c1coc(-c2nccc(C3CCC3)n2)c1: 2.474
C/N=C(\Cc1ccco1)c1ccncc1: 2.481
C=C(C)C/C(=N\O)c1ccc(C#N)cc1: 3.202
c1cc(-c2cc(C3CCC3)no2)ccn1: 3.292
N#Cc1ccc(/C(CC2CC2)=N/O)cc1: 3.637

**C18H30N2O2 (±0.014 eV)**

C=C[C@@H]1C[C@@H]2[C@@H](N(C)C)C[C@H]3CCCCO[C@]32C[C@@H]1C(N)=O: 0.000
C=C[C@@H]1C[C@@H]2[C@H](N(C)C)C[C@H]3CCCCO[C@]32C[C@@H]1C(N)=O: 0.057
C=C[C@@H]1C[C@@H]2[C@H](N(C)C)C[C@H]3CCCCO[C@]32C[C@H]1C(N)=O: 0.058
C=C[C@@H]1C[C@@H]2[C@@H](N(C)C)C[C@@H]3CCCCO[C@@]32C[C@@H]1C(N)=O: 0.212

**C12H20OS (±0.01 eV)**

C=C[C@@H](S/C=C\CC(C)=O)C(C)(C)C: 0.000
C=C[C@@H](S/C=C/CC(C)=O)C(C)(C)C: 0.046

**C4H4F3NO5 (±0.02 eV)**

O=C(O)CN(OC(F)(F)F)C(=O)O: 0.000
COC(=O)N(OC(F)(F)F)C(=O)O: 0.381
CC(=O)ON(OC(F)(F)F)C(=O)O: 1.784
O=C(OCC(F)(F)F)[C@@H](O)[N+](=O)[O-]: 2.361
O=C(OC[N+](=O)[O-])[C@@H](O)C(F)(F)F: 2.386